**Enthalpies of isomers of C9H11F2N7O2 (calculated, gas phase, 298.15 K, ±0.3 kcal/mol)**

{"isomer": "N#CNNC(F)(F)Nc1ccc(OCC/C=N\\O)nn1", "relative_enthalpy_kcal_per_mol": 0.0}
{"isomer": "N#CNNC(F)(F)Nc1ccc(OCC/C=N/O)nn1", "relative_enthalpy_kcal_per_mol": 0.6}